Conformers, calculated (gas phase, atoms numbered as in the SMILES, hydrogens last, machine-learned potential, ±0.004 eV)

**CN(C)/C=C\c1cccc(CO)c1**

| conformer | shape | ΔE (eV) |
| --- | --- | --- |
| 1 | C1-N2-C4-C5 -56°; C4-C5-C6-C7 160°; C9-C10-C11-O12 46°; C10-C11-O12-H27 54° | 0.000 |
| 2 | C1-N2-C4-C5 -56°; C4-C5-C6-C7 160°; C9-C10-C11-O12 62°; C10-C11-O12-H27 52° | 0.002 |
| 3 | C1-N2-C4-C5 174°; C4-C5-C6-C7 -25°; C9-C10-C11-O12 -50°; C10-C11-O12-H27 -53° | 0.007 |
| 4 | C1-N2-C4-C5 -173°; C4-C5-C6-C7 23°; C9-C10-C11-O12 120°; C10-C11-O12-H27 -51° | 0.009 |
| 5 | C1-N2-C4-C5 57°; C4-C5-C6-C7 22°; C9-C10-C11-O12 -56°; C10-C11-O12-H27 -52° | 0.010 |

**CN(C)/C=C/c1cccc(Cc2ccccc2)c1**

| conformer | shape | ΔE (eV) |
| --- | --- | --- |
| 1 | C1-N2-C4-C5 -8°; C4-C5-C6-C7 -160°; C9-C10-C11-C12 119°; C10-C11-C12-C13 122° | 0.000 |
| 2 | C1-N2-C4-C5 -6°; C4-C5-C6-C7 22°; C9-C10-C11-C12 128°; C10-C11-C12-C13 -64° | 0.009 |
| 3 | C1-N2-C4-C5 146°; C4-C5-C6-C7 -21°; C9-C10-C11-C12 142°; C10-C11-C12-C13 117° | 0.011 |
| 4 | C1-N2-C4-C5 -8°; C4-C5-C6-C7 15°; C9-C10-C11-C12 52°; C10-C11-C12-C13 -114° | 0.014 |
| 5 | C1-N2-C4-C5 -150°; C4-C5-C6-C7 168°; C9-C10-C11-C12 112°; C10-C11-C12-C13 111° | 0.026 |

**CN(C)/C=C/c1cccc(Cl)c1**

| conformer | shape | ΔE (eV) |
| --- | --- | --- |
| 1 | C1-N2-C4-C5 -7°; C4-C5-C6-C7 -161° | 0.000 |
| 2 | C1-N2-C4-C5 -7°; C4-C5-C6-C7 21° | 0.004 |

**CN(C)/C=C\c1cccc(Cl)c1**

| conformer | shape | ΔE (eV) |
| --- | --- | --- |
| 1 | C1-N2-C4-C5 173°; C4-C5-C6-C7 161° | 0.000 |
| 2 | C1-N2-C4-C5 55°; C4-C5-C6-C7 24° | 0.009 |
| 3 | C1-N2-C4-C5 19°; C4-C5-C6-C7 80° | 0.073 |

**CN(C)/C=C/c1cccc(S)c1**

| conformer | shape | ΔE (eV) |
| --- | --- | --- |
| 1 | C1-N2-C4-C5 -7°; C4-C5-C6-C7 -162°; C9-C10-S11-H24 -11° | 0.000 |
| 2 | C1-N2-C4-C5 -7°; C4-C5-C6-C7 18°; C9-C10-S11-H24 -1° | 0.001 |
| 3 | C1-N2-C4-C5 147°; C4-C5-C6-C7 -22°; C9-C10-S11-H24 -176° | 0.003 |
| 4 | C1-N2-C4-C5 147°; C4-C5-C6-C7 159°; C9-C10-S11-H24 -179° | 0.004 |

**CN(C)/C=C/c1cccc([Si](C)(C)C)c1**

| conformer | shape | ΔE (eV) |
| --- | --- | --- |
| 1 | C1-N2-C4-C5 -7°; C4-C5-C6-C7 21°; C9-C10-Si11-C12 7° | 0.000 |
| 2 | C1-N2-C4-C5 -147°; C4-C5-C6-C7 18°; C9-C10-Si11-C12 174° | 0.000 |
| 3 | C1-N2-C4-C5 146°; C4-C5-C6-C7 155°; C9-C10-Si11-C12 -4° | 0.000 |
| 4 | C1-N2-C4-C5 -7°; C4-C5-C6-C7 -160°; C9-C10-Si11-C12 162° | 0.003 |
| 5 | C1-N2-C4-C5 -9°; C4-C5-C6-C7 171°; C9-C10-Si11-C12 106° | 0.017 |